Distorted molecules: calculated positions (Å) and forces (eV/Å, ±0.009); atoms in the order of the SMILES, hydrogens last

**C[Si](C)(C)/C=C\OCC1CCC1**

Energy above the relaxed shape: 1.922 eV

atom x y z Fx Fy Fz
C1 -0.812 -0.237 -2.408 0.366 -1.842 -2.484
Si2 -1.871 -1.001 -1.106 1.477 0.112 0.510
C3 -0.824 -2.203 -0.133 -2.875 -4.043 -3.033
C4 -3.371 -1.705 -1.837 0.278 -5.472 1.309
C5 -2.381 0.283 0.074 -3.251 2.311 1.840
C6 -1.653 1.091 0.870 2.579 -1.201 -1.824
O7 -0.239 0.912 0.698 -1.523 1.360 1.347
C8 0.448 1.956 1.431 2.660 -2.122 -2.593
C9 1.953 1.523 1.419 -0.854 3.041 -0.329
C10 2.370 0.162 1.928 -0.118 0.476 1.756
C11 3.388 0.131 0.815 3.464 -1.134 -0.308
C12 2.616 1.228 0.027 1.063 0.073 1.999
H13 -1.363 0.465 -3.032 -0.190 0.089 0.019
H14 -0.478 -1.097 -3.184 -0.483 1.855 1.774
H15 0.051 0.292 -2.044 0.446 -0.033 0.229
H16 0.045 -1.829 0.178 3.225 1.792 1.598
H17 -1.373 -2.739 0.643 0.070 0.394 0.274
H18 -0.490 -3.096 -0.824 -0.650 1.562 0.881
H19 -3.939 -2.337 -1.041 0.543 1.607 -0.897
H20 -3.998 -1.068 -2.338 -1.582 1.500 -1.116
H21 -3.140 -2.630 -2.497 0.012 1.758 0.440
H22 -3.509 0.520 0.191 1.705 -0.582 -0.229
H23 -1.832 1.936 1.538 -0.770 -0.516 -0.233
H24 0.320 2.900 0.924 -0.074 0.410 -0.079
H25 0.128 1.976 2.409 -0.973 0.196 2.262
H26 2.508 2.362 1.932 -0.337 -0.898 -0.429
H27 2.750 0.186 2.988 -0.393 -0.387 -1.068
H28 1.530 -0.512 1.827 0.081 -0.449 -0.051
H29 4.486 0.432 1.249 -2.670 -0.303 -1.222
H30 3.568 -0.843 0.282 -0.254 0.841 0.501
H31 3.216 1.996 -0.462 -0.304 -0.019 0.030
H32 1.906 0.773 -0.609 -0.667 -0.374 -0.871

**C=C(C)[C@H](F)Cl**

Energy above the relaxed shape: 4.180 eV

atom x y z Fx Fy Fz
C1 0.959 1.073 0.222 8.186 -4.274 0.452
C2 0.126 0.089 0.041 -3.259 9.077 -1.081
C3 -1.234 0.769 -0.288 -1.409 -10.800 0.612
C4 0.293 -1.213 0.183 6.182 -10.016 0.036
F5 0.113 -1.947 -1.030 -1.134 0.837 0.708
Cl6 -0.573 -2.049 1.506 -0.326 0.485 -0.465
H7 2.178 0.727 0.266 -3.091 0.701 0.454
H8 1.009 2.078 0.157 -1.284 3.038 -0.331
H9 -1.795 0.101 0.615 0.056 3.201 -2.125
H10 -1.507 0.045 -1.228 -0.074 2.464 1.690
H11 -1.108 1.753 -0.475 -0.453 2.895 -0.051
H12 1.534 -1.696 0.347 -3.395 2.391 0.102

**C=C[C@H](CC)C[C@H](C=C)C(=C)C**

Energy above the relaxed shape: 0.746 eV

atom x y z Fx Fy Fz
C1 -1.692 1.673 -1.683 2.323 -3.238 0.234
C2 -1.766 0.467 -1.003 1.713 1.887 -1.360
C3 -0.658 -0.646 -1.041 -2.415 1.613 0.740
C4 -1.281 -1.911 -1.572 -1.110 0.353 0.557
C5 -1.773 -1.792 -2.983 -0.563 -0.516 -0.656
C6 -0.137 -0.835 0.365 0.609 -0.039 0.857
C7 0.617 0.361 0.965 1.499 -0.523 -0.472
C8 1.895 0.655 0.127 -2.017 -2.723 2.006
C9 2.088 1.752 -0.497 1.625 4.179 -2.516
C10 1.059 0.191 2.420 -0.740 1.460 -0.576
C11 1.028 -0.950 3.083 -0.570 -0.784 -3.011
C12 1.429 1.508 3.089 -1.102 -0.585 0.386
H13 -2.440 2.398 -1.598 -0.881 0.971 0.069
H14 -0.778 1.860 -2.336 -1.462 -0.123 0.823
H15 -2.571 0.346 -0.300 -0.358 -0.363 0.124
H16 0.122 -0.312 -1.690 0.613 0.258 -0.498
H17 -2.116 -2.214 -0.915 0.243 0.183 -0.134
H18 -0.568 -2.681 -1.486 0.991 -1.152 -0.033
H19 -2.195 -2.755 -3.327 0.321 0.425 0.045
H20 -0.966 -1.496 -3.647 0.086 -0.056 -0.179
H21 -2.566 -1.053 -3.090 0.072 0.047 0.121
H22 0.559 -1.665 0.363 0.199 -0.429 -0.062
H23 -0.926 -1.122 1.072 -0.122 0.074 -0.295
H24 -0.010 1.231 0.892 -0.288 0.536 0.073
H25 2.604 -0.143 0.056 0.326 -0.449 0.085
H26 3.022 1.962 -1.101 -1.177 -0.437 0.770
H27 1.394 2.610 -0.459 0.249 -0.634 0.046
H28 0.795 -1.879 2.571 -0.150 0.122 0.159
H29 1.324 -1.017 4.042 0.910 -0.152 3.116
H30 1.728 1.292 4.132 0.023 0.425 -0.543
H31 2.209 1.988 2.518 0.310 0.244 0.088
H32 0.533 2.188 3.094 0.841 -0.573 0.038